# Conformers of O[C@H]1CCCCCNC1, calculated (gas phase, atoms numbered as in the SMILES, hydrogens last, machine-learned potential, ±0.1 kcal/mol)

conformer: shape, ΔE (kcal/mol)
1: H10-O1-C2-C3 44°, 0.00
2: H10-O1-C2-C3 -60°, 1.13
3: H10-O1-C2-C3 -174°, 1.59
4: H10-O1-C2-C3 170°, 1.91
5: H10-O1-C2-C3 -65°, 2.30